# Bonds broken and formed, computed (isolated molecules, 298.15 K, bond dissociation enthalpies in kJ/mol, from a machine-learned potential, ±3 kJ/mol)

N#CCOC(=O)c1cccc([N+](=O)[O-])c1 + Cl → N#CCOC(=O)c1ccc(Cl)c([N+](=O)[O-])c1 + [H][H]: ΔH 92.9 kJ/mol
  broken: C-H in N#CCOC(=O)c1cccc([N+](=O)[O-])c1 484.8, Cl-H in Cl 431.1
  formed: C-Cl in N#CCOC(=O)c1ccc(Cl)c([N+](=O)[O-])c1 387.6, H-H in [H][H] 435.4